Acidities of CC(=O)OC(N)C(=O)OCCl (computed, isolated molecules, 298.15 K, ±2 kJ/mol)

ion formed: atom | deprotonation enthalpy (kJ/mol)
CC(=O)O[C-](N)C(=O)OCCl: C | 1490.8
[CH2-]C(=O)OC(N)C(=O)OCCl: C | 1497.1